# Reaction thermochemistry (calculated, gas phase, 298.15 K, machine-learned potential, ±0.04 eV)

| reaction | type | reaction enthalpy (eV) | Gibbs energy of reaction (eV) | log10 K |
| --- | --- | --- | --- | --- |
| COC(=O)CN=Cc1ccc([N+](=O)[O-])cc1 + methane (C) = C=NCC(=O)OC + Cc1ccc([N+](=O)[O-])cc1 | exchange of groups with methane | 0.418 | 0.262 | -4.4 |
| COC(=O)CN=Cc1ccc([N+](=O)[O-])cc1 + chlorine (ClCl) = COC(=O)CN=Cc1ccc([N+](=O)[O-])c(Cl)c1 + hydrogen chloride (Cl) | chlorination of the aromatic ring | -0.954 | -0.929 | 15.7 |
| COC(=O)CN=Cc1ccc([N+](=O)[O-])cc1 + 3 hydrogen ([H][H]) = COC(=O)CN=Cc1ccc(N)cc1 + 2 water (O) | reduction of the nitro group with hydrogen | -4.800 | -4.662 | 78.8 |
| COC(=O)CN=Cc1ccc([N+](=O)[O-])cc1 + hydrogen ([H][H]) = COC(=O)CNCc1ccc([N+](=O)[O-])cc1 | hydrogenation of the C=N bond | -0.895 | -0.511 | 8.6 |
| CC(=O)COC(=O)CC(C)C + chlorine (ClCl) = CC(=O)COC(=O)CC(C)CCl + hydrogen chloride (Cl) | chlorination of a saturated carbon | -1.238 | -1.204 | 20.3 |
| CC(=O)COC(=O)CC(C)C + methanol (CO) = COC(C)(O)COC(=O)CC(C)C | addition of methanol to the carbonyl group | -0.434 | 0.197 | -3.3 |
| CC(=O)COC(=O)CC(C)C + hydrogen ([H][H]) = CC(C)CC(=O)OCC(C)O | hydrogenation of the C=O bond | -0.701 | -0.323 | 5.5 |
| CC(=O)COC(=O)CC(C)C + methylamine (CN) = CN=C(C)COC(=O)CC(C)C + water (O) | imine formation with methylamine | 0.016 | 0.047 | -0.8 |
| c1ccc(-c2cc(C3CC3)no2)cc1 + chlorine (ClCl) = ClC1CC1c1cc(-c2ccccc2)on1 + hydrogen chloride (Cl) | chlorination of a saturated carbon | -1.210 | -1.181 | 20.0 |
| c1ccc(-c2cc(C3CC3)no2)cc1 + hydrogen ([H][H]) = CC(C)c1cc(-c2ccccc2)on1 | opening of the three-membered ring with hydrogen | -1.614 | -1.274 | 21.5 |
| c1ccc(-c2cc(C3CC3)no2)cc1 + nitric acid (O[N+](=O)[O-]) = O=[N+]([O-])c1ccccc1-c1cc(C2CC2)no1 + water (O) | nitration of the aromatic ring with nitric acid | -1.049 | -0.982 | 16.6 |
| c1ccc(-c2cc(C3CC3)no2)cc1 + chlorine (ClCl) = Clc1ccccc1-c1cc(C2CC2)no1 + hydrogen chloride (Cl) | chlorination of the aromatic ring | -1.186 | -1.148 | 19.4 |